Conformers, calculated (isolated molecules, atoms numbered as in the SMILES, hydrogens last, ±0.1 kcal/mol)

**CC(=O)c1cc2ccc(F)cc2o1**

{"conformer": "1", "shape": "C1-C2-C4-C5 -180°", "relative_energy_kcal_per_mol": 0.00}
{"conformer": "2", "shape": "C1-C2-C4-C5 -1°", "relative_energy_kcal_per_mol": 1.29}

**O=C/C=C/C=C/C=C/c1ccccc1**

{"conformer": "1", "shape": "O1-C2-C3-C4 180°; C3-C4-C5-C6 -180°; C5-C6-C7-C8 180°; C7-C8-C9-C10 0°", "relative_energy_kcal_per_mol": 0.00}
{"conformer": "2", "shape": "O1-C2-C3-C4 0°; C3-C4-C5-C6 180°; C5-C6-C7-C8 -179°; C7-C8-C9-C10 2°", "relative_energy_kcal_per_mol": 1.77}
{"conformer": "3", "shape": "O1-C2-C3-C4 180°; C3-C4-C5-C6 -180°; C5-C6-C7-C8 23°; C7-C8-C9-C10 10°", "relative_energy_kcal_per_mol": 3.34}
{"conformer": "4", "shape": "O1-C2-C3-C4 0°; C3-C4-C5-C6 180°; C5-C6-C7-C8 24°; C7-C8-C9-C10 -170°", "relative_energy_kcal_per_mol": 5.13}